# Electron affinities of radicals, computed (isolated molecules, 298.15 K, ±2 kJ/mol)

radical: anion, electron affinity (kJ/mol)
CSCC[C](C)C(N)=O: CSCC[C-](C)C(N)=O, 148.0
O=C(O)[C]1COC(S)C1: O=C(O)[C-]1COC(S)C1, 186.2
O=C(O)C1COC([S])C1: O=C(O)C1COC([S-])C1, 264.8
CSCCC(C)C([NH])=O: CSCCC(C)C([NH-])=O, 296.1
[O]C(=O)C1COC(S)C1: O=C([O-])C1COC(S)C1, 380.0